# Geometry and vibrations (computed, gas phase, Å, at the energy minimum)

## CO/C(CSC)=N/CC(F)(F)F, C6H10F3NOS

Frequencies (harmonic, cm-1): 13, 36, 62, 69, 96, 129, 176, 188, 199, 245, 272, 286, 294, 359, 404, 456, 540, 546, 590, 675, 696, 730, 793, 854, 865, 906, 962, 981, 1000, 1061, 1117, 1168, 1184, 1186, 1189, 1228, 1258, 1310, 1330, 1344, 1364, 1440, 1466, 1475, 1476, 1485, 1488, 1491, 1508, 1735, 3029, 3048, 3060, 3074, 3089, 3134, 3140, 3141, 3150, 3175
Zero-point energy: 4.511 eV
Entropy at 298.15 K (vibrations below 60 cm^-1 counted as 60): 492.0 J/(mol K)
Rotational constants (GHz): 1.125, 0.453, 0.370

22
CO/C(CSC)=N/CC(F)(F)F C6H10F3NOS
C -1.3271 -0.7537 -2.1576
O -0.3903 -1.3505 -1.2580
C 0.2944 -0.4895 -0.4841
C 1.2185 -1.2271 0.4416
S 0.5885 -1.2850 2.1379
C -0.9595 -2.1590 1.8526
N 0.0985 0.7590 -0.5752
C 0.8432 1.6328 0.2953
C 0.5803 3.0663 -0.0932
F 0.9556 3.3261 -1.3479
F -0.7081 3.3917 0.0171
F 1.2724 3.8890 0.7095
H -1.7824 -1.5820 -2.6886
H -2.0730 -0.1860 -1.6062
H -0.8174 -0.0833 -2.8449
H 2.1783 -0.7167 0.5065
H 1.3802 -2.2361 0.0698
H -1.6250 -1.5811 1.2163
H -1.4215 -2.2880 2.8283
H -0.7753 -3.1348 1.4090
H 0.5445 1.5197 1.3390
H 1.9251 1.4880 0.2326

## CO/C(CSC)=N\CC(F)(F)F, C6H10F3NOS

Frequencies (harmonic, cm-1): 18, 48, 53, 78, 118, 120, 138, 170, 200, 216, 245, 298, 348, 356, 367, 483, 540, 560, 598, 644, 708, 730, 779, 820, 871, 890, 957, 983, 1007, 1088, 1123, 1159, 1169, 1181, 1193, 1221, 1259, 1299, 1320, 1340, 1364, 1439, 1462, 1468, 1472, 1484, 1486, 1513, 1520, 1730, 3045, 3047, 3052, 3087, 3098, 3129, 3145, 3150, 3155, 3166
Zero-point energy: 4.507 eV
Entropy at 298.15 K (vibrations below 60 cm^-1 counted as 60): 493.7 J/(mol K)
Rotational constants (GHz): 1.305, 0.407, 0.346

22
CO/C(CSC)=N\CC(F)(F)F C6H10F3NOS
C -1.0207 2.3093 1.3147
O -0.0989 1.5987 0.4894
C 0.0473 0.2629 0.6474
C -0.8557 -0.4976 1.5676
S -2.4908 -0.7728 0.8320
C -2.0192 -1.8647 -0.5201
N 0.9147 -0.3724 -0.0274
C 1.7089 0.4022 -0.9533
C 2.6152 -0.5263 -1.7193
F 1.9281 -1.4443 -2.4045
F 3.3450 0.1681 -2.6057
F 3.4676 -1.1737 -0.9235
H -2.0309 1.9257 1.1906
H -0.7218 2.2621 2.3611
H -0.9750 3.3388 0.9771
H -1.0297 0.0226 2.5069
H -0.3861 -1.4552 1.7747
H -2.9324 -2.0857 -1.0672
H -1.5941 -2.7878 -0.1339
H -1.3044 -1.3824 -1.1810
H 1.0953 0.9372 -1.6806
H 2.3376 1.1352 -0.4451

## CO/C(CSC)=N\CP(C)C, C7H16NOPS

Frequencies (harmonic, cm-1): 36, 50, 56, 62, 102, 117, 161, 181, 183, 194, 200, 213, 220, 267, 301, 307, 352, 368, 487, 608, 659, 687, 722, 729, 740, 777, 802, 820, 848, 873, 900, 959, 970, 987, 1003, 1069, 1115, 1162, 1180, 1216, 1241, 1264, 1266, 1313, 1325, 1328, 1363, 1461, 1464, 1466, 1472, 1475, 1479, 1481, 1486, 1490, 1510, 1522, 1712, 3021, 3023, 3025, 3039, 3043, 3080, 3080, 3111, 3112, 3122, 3125, 3131, 3136, 3144, 3147, 3160
Zero-point energy: 6.156 eV
Entropy at 298.15 K (vibrations below 60 cm^-1 counted as 60): 520.6 J/(mol K)
Rotational constants (GHz): 1.249, 0.482, 0.399

27
CO/C(CSC)=N\CP(C)C C7H16NOPS
C -2.5819 -1.4530 1.6196
O -1.6833 -0.5105 1.0424
C -1.3069 -0.6598 -0.2516
C -1.5349 -1.9650 -0.9517
S -0.4441 -3.2826 -0.3467
C 1.1572 -2.5198 -0.6557
N -0.6986 0.2669 -0.8733
C -0.4045 1.4953 -0.1596
P 1.3032 1.3849 0.5551
C 1.4649 3.1276 1.1144
C 2.2570 1.4859 -1.0107
H -2.7317 -1.1205 2.6414
H -2.1554 -2.4537 1.6205
H -3.5394 -1.4482 1.0987
H -2.5473 -2.3406 -0.8135
H -1.3603 -1.7994 -2.0110
H 1.9036 -3.2662 -0.3940
H 1.2596 -2.2587 -1.7069
H 1.2978 -1.6361 -0.0373
H -1.1011 1.6998 0.6566
H -0.4342 2.3218 -0.8724
H 0.8242 3.2988 1.9786
H 2.4943 3.3148 1.4182
H 1.1971 3.8332 0.3259
H 2.0880 0.5784 -1.5883
H 3.3209 1.5604 -0.7875
H 1.9559 2.3461 -1.6112

## CO/C(CSC)=N/Cc1ccc([N+](=O)[O-])cc1, C11H14N2O3S

Frequencies (harmonic, cm-1): 11, 24, 46, 47, 60, 72, 104, 132, 175, 193, 201, 211, 261, 266, 275, 297, 351, 360, 417, 434, 459, 508, 532, 580, 639, 658, 685, 709, 728, 759, 792, 819, 838, 850, 866, 874, 892, 980, 983, 997, 998, 1012, 1036, 1060, 1099, 1123, 1133, 1181, 1185, 1196, 1224, 1231, 1244, 1262, 1325, 1336, 1345, 1361, 1381, 1387, 1448, 1470, 1473, 1484, 1488, 1490, 1499, 1508, 1534, 1583, 1649, 1656, 1731, 3030, 3043, 3055, 3074, 3080, 3133, 3134, 3138, 3150, 3170, 3197, 3200, 3233, 3234
Zero-point energy: 6.638 eV
Entropy at 298.15 K (vibrations below 60 cm^-1 counted as 60): 564.0 J/(mol K)
Rotational constants (GHz): 0.764, 0.210, 0.190

31
CO/C(CSC)=N/Cc1ccc([N+](=O)[O-])cc1 C11H14N2O3S
C -1.5417 0.9009 -3.2451
O -2.4154 0.2744 -2.3072
C -2.1299 0.4971 -1.0070
C -3.0923 -0.2721 -0.1405
S -2.3230 -1.6902 0.6840
C -1.4763 -2.4419 -0.7157
N -1.1578 1.2404 -0.6816
C -0.8307 1.4278 0.7214
C 0.5490 0.8830 0.9980
C 0.7655 -0.0126 2.0417
C 2.0370 -0.5124 2.2978
C 3.0818 -0.1009 1.4885
N 4.4276 -0.6248 1.7485
O 4.5579 -1.4301 2.6592
O 5.3392 -0.2252 1.0387
C 2.9002 0.7870 0.4372
C 1.6248 1.2737 0.1972
H -1.8999 0.5933 -4.2214
H -1.5826 1.9826 -3.1414
H -0.5165 0.5727 -3.0873
H -3.9223 -0.6042 -0.7587
H -3.4813 0.3557 0.6589
H -1.0191 -3.3548 -0.3420
H -2.1788 -2.6879 -1.5082
H -0.6968 -1.7837 -1.0952
H -1.5392 0.9655 1.4112
H -0.8304 2.5029 0.9143
H -0.0682 -0.3373 2.6483
H 2.2234 -1.2105 3.0984
H 3.7443 1.0770 -0.1679
H 1.4515 1.9546 -0.6239